Calculated isomers (gas phase, 298.15 K)

C15H15NO (±0.012 eV)

isomer: enthalpy above the lowest of these (eV)
COc1ccc(/C=N\Cc2ccccc2)cc1: 0.227
COc1ccc(/C=N/Cc2ccccc2)cc1: 0.000

C11H15NO (±0.01 eV)

C=CCCN(C)/C=C/c1ccco1: 0.000
C=CCCN(C)/C=C\c1ccco1: 0.172

C5H6F2O2 (±0.018 eV)

O=CCO/C=C/C(F)F: 1.553
O=C/C=C/[C@@H](O)C(F)F: 1.041
O=C(O)/C=C/CC(F)F: 0.000
O=C[C@@H](/C=C\O)C(F)F: 1.018
O=C[C@@H](O)/C=C/C(F)F: 1.172

C4H7Cl2NO (±0.016 eV)

O/N=C(/CCl)CCCl: 1.524
CN(CCl)C(=O)CCl: 0.000

C12H15N (±0.01 eV)

C=C(C)[C@@H]1C[C@@H]1c1ccc(N)cc1: 0.000
C=C(C)[C@@H]1C[C@H]1c1ccc(N)cc1: 0.002

C11H10O (±0.02 eV)

C#CC[C@@H]1O[C@H]1c1ccccc1: 0.000
C(#C[C@@H]1CO1)Cc1ccccc1: 0.215
C=C(C#CC)/C=C/c1ccco1: 0.142
C=CCC#COc1ccccc1: 0.324
C#CC/C=C/C(=C)c1ccco1: 0.568
C#CCC(=C)/C=C/c1ccco1: 0.405